# Calculated proton affinities of CC(C)CC(N)CC(=O)O (gas phase, 298.15 K, machine-learned potential, ±2 kJ/mol)

ion formed,atom,proton affinity (kJ/mol)
CC(C)CC([NH3+])CC(=O)O,N,950